## Bonds broken and formed (computed, isolated molecules, 298.15 K, bond dissociation enthalpies in kJ/mol, from a machine-learned potential, ±2 kJ/mol)

C=CNC(Br)C=C + hydrogen peroxide (OO) → water (O) + C=CC(Br)NC=CO
Broken: H-C in C=CNC(Br)C=C 474, O-O in hydrogen peroxide (OO) 210
Formed: H-O in water (O) 496, C-O in C=CC(Br)NC=CO 458
ΔH = 684 - 954 = -270 kJ/mol

C=CNC(C)C=C + hydrogen fluoride (F) → C=CF + C=CC(C)N
Broken: C-N in C=CNC(C)C=C 418, F-H in hydrogen fluoride (F) 570
Formed: C-F in C=CF 519, N-H in C=CC(C)N 423
ΔH = 988 - 942 = 46 kJ/mol

C=CNC(C=C)C(=C)C + chloromethane (CCl) → methane (C) + C=CC(NC=CCl)C(=C)C
Broken: H-C in C=CNC(C=C)C(=C)C 474, C-Cl in chloromethane (CCl) 350
Formed: H-C in methane (C) 438, C-Cl in C=CC(NC=CCl)C(=C)C 412
ΔH = 824 - 850 = -26 kJ/mol

C=CNC(C=C)C(C)(C)C + hydrogen bromide (Br) → CC(C)(C)Br + C=CCNC=C
Broken: C-C in C=CNC(C=C)C(C)(C)C 265, Br-H in hydrogen bromide (Br) 365
Formed: C-Br in CC(C)(C)Br 297, C-H in C=CCNC=C 325
ΔH = 630 - 622 = 8 kJ/mol